# Vibrations of CCN(C)[C@]1(C(C)=O)C[C@H]1NC(=O)c1cnn[nH]1, C11H17N5O2, calculated (isolated molecules, harmonic)

Vibrational wavenumbers, cm⁻¹: 7, 32, 51, 60, 69, 80, 107, 137, 171, 178, 188, 196, 200, 224, 254, 272, 295, 328, 354, 362, 417, 452, 469, 482, 491, 531, 583, 629, 646, 662, 672, 737, 781, 812, 826, 845, 854, 858, 918, 943, 982, 992, 1027, 1034, 1054, 1062, 1084, 1093, 1095, 1107, 1119, 1142, 1155, 1168, 1177, 1207, 1233, 1267, 1273, 1303, 1328, 1341, 1365, 1386, 1396, 1404, 1414, 1428, 1460, 1461, 1472, 1476, 1482, 1497, 1504, 1506, 1522, 1524, 1549, 1609, 1724, 1735, 2965, 2970, 3043, 3051, 3080, 3088, 3118, 3124, 3129, 3130, 3151, 3166, 3196, 3255, 3273, 3632, 3642
Zero-point energy: 7.832 eV
Entropy at 298.15 K (vibrations below 60 cm^-1 counted as 60): 580.6 J/(mol K)
Rotational constants (GHz): 0.864, 0.236, 0.221